Computed heats of reaction (gas phase, 298.15 K, ±2 to 5 kJ/mol)

reaction	type	ΔH (kJ/mol)
COc1ccc2ccc(-c3ccccc3)nc2c1 + O[N+](=O)[O-] ⇌ COc1ccc2ccc(-c3ccccc3)nc2c1[N+](=O)[O-] + O	nitration of the aromatic ring with nitric acid	-89.9
COc1ccc2ccc(-c3ccccc3)nc2c1 + O[N+](=O)[O-] ⇌ COc1ccc2c([N+](=O)[O-])cc(-c3ccccc3)nc2c1 + O	nitration of the aromatic ring with nitric acid	-108.8
NC(C(=O)O)C(=O)OC[N+](=O)[O-] + 3 [H][H] ⇌ NCOC(=O)C(N)C(=O)O + 2 O	reduction of the nitro group with hydrogen	-468.4
NC(C(=O)O)C(=O)OC[N+](=O)[O-] + C ⇌ CC(N)C(=O)OC[N+](=O)[O-] + O=CO	exchange of groups with methane	21.4
CC(=O)Nc1cc2ccc(CO)cc2o1 + O[N+](=O)[O-] ⇌ CC(=O)Nc1cc2ccc(CO)c([N+](=O)[O-])c2o1 + O	nitration of the aromatic ring with nitric acid	-110.5
CC(=O)Nc1cc2ccc(CO)cc2o1 + O[N+](=O)[O-] ⇌ CC(=O)Nc1oc2cc(CO)ccc2c1[N+](=O)[O-] + O	nitration of the aromatic ring with nitric acid	-121.2
CS(=O)C1COOO1 + ClCl ⇌ O=S(CCl)C1COOO1 + Cl	chlorination of a saturated carbon	-98.8
CS(=O)C1COOO1 + ClCl ⇌ CS(=O)C1OOOC1Cl + Cl	chlorination of a saturated carbon	-114.0
C#CCCC(C#N)c1ccc(C#N)cc1 + C ⇌ C#CCC + CC(C#N)c1ccc(C#N)cc1	exchange of groups with methane	16.4
C#CCCC(C#N)c1ccc(C#N)cc1 + ClCl ⇌ C#CCCC(C#N)c1ccc(C#N)cc1Cl + Cl	chlorination of the aromatic ring	-117.5
Nc1ccncc1OC1CC1OCc1ccc2ccccc2c1 + ClCl ⇌ Nc1ccncc1OC1(Cl)CC1OCc1ccc2ccccc2c1 + Cl	chlorination of a saturated carbon	-116.3
Nc1ccncc1OC1CC1OCc1ccc2ccccc2c1 + ClCl ⇌ Nc1ccncc1OC1CC1(Cl)OCc1ccc2ccccc2c1 + Cl	chlorination of a saturated carbon	-119.8
COc1ccc(C2COC(=O)C2S(C)=O)cc1 + ClCl ⇌ COc1ccc(C2COC(=O)C2S(C)=O)cc1Cl + Cl	chlorination of the aromatic ring	-114.9
COc1ccc(C2COC(=O)C2S(C)=O)cc1 + O[N+](=O)[O-] ⇌ COc1ccc(C2COC(=O)C2S(C)=O)c([N+](=O)[O-])c1 + O	nitration of the aromatic ring with nitric acid	-115.0
NCNC(=O)CC1CC1 + ClCl ⇌ NC(Cl)NC(=O)CC1CC1 + Cl	chlorination of a saturated carbon	-129.7
CC(CN)(CF)c1ncc(Br)c2ncncc12 + ClCl ⇌ CC(CN)(CF)c1ncc(Br)c2ncnc(Cl)c12 + Cl	chlorination of the aromatic ring	-89.2
CC(CN)(CF)c1ncc(Br)c2ncncc12 + Cl ⇌ CC(CN)(CF)c1ncc(Cl)c2ncncc12 + Br	exchange of bromine for chlorine	5.4
O=C1CCCCN1S + ClCl ⇌ O=C1CCC(Cl)CN1S + Cl	chlorination of a saturated carbon	-123.8
O=C1CCCCN1S + ClCl ⇌ O=C1C(Cl)CCCN1S + Cl	chlorination of a saturated carbon	-113.2
OCC1CCCC(Br)N1 ⇌ C=C1CCCC(Br)N1 + O	loss of water	26.3
OCC1CCCC(Br)N1 ⇌ OCC1CCC=CN1 + Br	loss of hydrogen bromide	80.8
C=Cc1cccc(C#CC)c1 + Br ⇌ CC#Cc1cccc(C(C)Br)c1	addition of hydrogen bromide to the C=C bond	-68.6
C=Cc1cccc(C#CC)c1 + ClCl ⇌ C=Cc1cc(C#CC)ccc1Cl + Cl	chlorination of the aromatic ring	-120.2